Calculated reaction enthalpies from bond strengths (gas phase, 298.15 K, bond dissociation enthalpies in kJ/mol, ±2 kJ/mol)

CC(C)CCC(C)(C)C + hydrogen bromide, Br → CC(CBr)CCC(C)(C)C + hydrogen, [H][H]
Broken: C-H in CC(C)CCC(C)(C)C 426, Br-H in hydrogen bromide, Br 365
Formed: C-Br in CC(CBr)CCC(C)(C)C 300, H-H in hydrogen, [H][H] 435
ΔH = 791 - 735 = 56 kJ/mol